Computed heats of reaction (gas phase, 298.15 K, ±3 kJ/mol)

reaction: type | reaction enthalpy (kJ/mol)
- O=C(O)c1ccon1 + chlorine, ClCl → O=C(O)c1cc(Cl)on1 + hydrogen chloride, Cl: chlorination of the aromatic ring | -105
- O=C(O)c1ccon1 + chlorine, ClCl → O=C(O)c1nocc1Cl + hydrogen chloride, Cl: chlorination of the aromatic ring | -90
- O=C(O)c1ccon1 + methylamine, CN → CNC(=O)c1ccon1 + water, O: condensation of the acid with methylamine | -48
- O=C(O)c1ccon1 → c1cnoc1 + carbon dioxide, O=C=O: loss of carbon dioxide | -34